**Dissociation curves (calculated, isolated molecules, molecules kept rigid in the shapes that they have in contact, zero with the same shapes far apart, ±0.4 kJ/mol)**

**C=C[N+](=O)[O-] and CNC(C)=O, H···O**

distance (Å): interaction energy (kJ/mol)
1.71: -12
1.91: -25
2.11: -27
2.31: -26
2.51: -23
2.81: -18
3.11: -14
3.61: -9
4.11: -6
5.11: -4
6.11: -2
8.11: -1

**O=C1C[C@@H](F)N1 and CNC, H···N**

1.53: -17
1.73: -37
1.93: -41
2.13: -39
2.33: -34
2.63: -26
2.93: -19
3.43: -11
3.93: -7
4.93: -3
5.93: -1
7.93: 0

**NC(N)=[NH2+] and O=c1cccc[nH]1, H···O**

1.42: -102
1.62: -129
1.82: -135
2.02: -131
2.22: -123
2.52: -108
2.82: -93
3.32: -72
3.82: -56
4.82: -36
5.82: -25
7.82: -14